## Computed electron affinities of radicals (isolated molecules, 298.15 K, ±3 kJ/mol)

radical,anion,electron affinity (kJ/mol)
C[Si](C)(C)C([NH])(C#N)COc1ccccc1,C[Si](C)(C)C([NH-])(C#N)COc1ccccc1,178.5
Cc1ccc(CC([NH])(C#N)c2ccccc2)cc1,Cc1ccc(CC([NH-])(C#N)c2ccccc2)cc1,196.7